Electron affinities of radicals (calculated, gas phase, 298.15 K, ±0.5 kcal/mol)

| radical | anion | electron affinity (kcal/mol) |
| --- | --- | --- |
| [NH]CC#CCF | [NH-]CC#CCF | 26.9 |
| O=C1[CH]CC(C2CC2)N1 | O=C1[CH-]CC(C2CC2)N1 | 33.4 |
| C=Cc1cscc1[NH] | C=Cc1cscc1[NH-] | 36.6 |
| CON1CC[CH]C1=O | CON1CC[CH-]C1=O | 40.6 |
| O=C1CCC(C2CC2)[N]1 | O=C1CCC(C2CC2)[N-]1 | 62.8 |